Computed reaction enthalpies from bond strengths (isolated molecules, 298.15 K, bond dissociation enthalpies in kcal/mol, machine-learned potential, ±0.5 kcal/mol):

CC(=O)NC1CN(C(F)(F)F)CCO1 + hydrogen peroxide, OO → OC(F)(F)F + CC(=O)NC1CN(O)CCO1
Broken: C-N in CC(=O)NC1CN(C(F)(F)F)CCO1 96.3, O-O in hydrogen peroxide, OO 50.1
Formed: C-O in OC(F)(F)F 114.6, N-O in CC(=O)NC1CN(O)CCO1 62.8
ΔH = 146.4 - 177.4 = -31.0 kcal/mol

Cc1ccc(C(Cl)Cl)cc1 + hydrogen fluoride, F → fluoromethane, CF + ClC(Cl)c1ccccc1
Broken: C-C in Cc1ccc(C(Cl)Cl)cc1 103.8, F-H in hydrogen fluoride, F 136.3
Formed: C-F in fluoromethane, CF 110.3, C-H in ClC(Cl)c1ccccc1 113.1
ΔH = 240.1 - 223.4 = 16.7 kcal/mol

CNC(=O)OCOC(C)=O + hydrogen chloride, Cl → chloromethane, CCl + CNC(=O)OCOC=O
Broken: C-C in CNC(=O)OCOC(C)=O 94.5, Cl-H in hydrogen chloride, Cl 103.0
Formed: C-Cl in chloromethane, CCl 83.6, C-H in CNC(=O)OCOC=O 98.8
ΔH = 197.5 - 182.4 = 15.1 kcal/mol

CC1(NOC#N)CS1 + hydrogen, [H][H] → hydrogen cyanide, C#N + CC1(NO)CS1
Broken: C-O in CC1(NOC#N)CS1 76.7, H-H in hydrogen, [H][H] 104.1
Formed: C-H in hydrogen cyanide, C#N 126.3, O-H in CC1(NO)CS1 77.2
ΔH = 180.8 - 203.5 = -22.7 kcal/mol